## Bonds broken and formed, calculated (isolated molecules, 298.15 K, bond dissociation enthalpies in kcal/mol, machine-learned potential, ±0.4 kcal/mol)

CCC(=S)CBr + hydrogen chloride, Cl → CCC(=S)CCl + hydrogen bromide, Br: ΔH 2.7 kcal/mol
  broken: C-Br in CCC(=S)CBr 51.0, Cl-H in hydrogen chloride, Cl 103.0
  formed: C-Cl in CCC(=S)CCl 64.1, Br-H in hydrogen bromide, Br 87.2